## Geometry and vibrations, calculated (isolated molecules, Å, at the energy minimum)

### C=CO[C@@H](/C=C\OC(F)(F)F)Cc1ccccc1, C13H13F3O2

31
C=CO[C@@H](/C=C\OC(F)(F)F)Cc1ccccc1
C 3.184 0.098 2.220
C 2.284 0.699 2.999
O 0.978 0.959 2.729
C 0.491 0.540 1.458
C 0.282 -0.944 1.442
C 0.572 -1.739 0.423
O 1.197 -1.215 -0.700
C 1.095 -1.951 -1.823
F 1.705 -1.300 -2.792
F 1.669 -3.151 -1.690
F -0.170 -2.164 -2.174
C -0.819 1.296 1.238
C -1.382 1.044 -0.134
C -2.473 0.198 -0.321
C -2.962 -0.063 -1.597
C -2.358 0.517 -2.706
C -1.267 1.363 -2.532
C -0.786 1.624 -1.255
H 2.966 -0.295 1.240
H 4.188 -0.009 2.599
H 2.536 1.067 3.983
H 1.203 0.830 0.683
H -0.168 -1.389 2.319
H 0.391 -2.803 0.404
H -0.610 2.357 1.379
H -1.532 0.995 2.006
H -2.943 -0.259 0.540
H -3.810 -0.720 -1.724
H -2.733 0.312 -3.699
H -0.792 1.818 -3.389
H 0.063 2.285 -1.126

Harmonic vibrations (cm^-1): 19, 27, 32, 46, 64, 70, 103, 109, 156, 203, 218, 231, 295, 334, 361, 396, 410, 435, 458, 491, 538, 572, 597, 621, 623, 629, 655, 710, 711, 735, 758, 770, 829, 842, 858, 871, 915, 927, 937, 975, 986, 991, 1005, 1019, 1024, 1049, 1050, 1087, 1115, 1138, 1173, 1199, 1205, 1207, 1228, 1235, 1257, 1273, 1315, 1319, 1334, 1353, 1359, 1365, 1385, 1440, 1451, 1488, 1496, 1534, 1633, 1655, 1678, 1733, 3049, 3059, 3104, 3166, 3172, 3179, 3186, 3194, 3195, 3207, 3208, 3226, 3274
Zero-point energy: 625 kJ/mol
Entropy at 298.15 K (vibrations below 60 cm^-1 counted as 60): 553.5 J/(mol K)
Rotational constants (GHz): 0.489, 0.375, 0.251

### C=CO[C@@H](/C=C/OC(F)(F)F)c1ccccc1, C12H11F3O2

28
C=CO[C@@H](/C=C/OC(F)(F)F)c1ccccc1
C -1.104 -1.774 2.957
C 0.029 -1.086 3.105
O 0.509 -0.079 2.331
C -0.325 0.365 1.262
C 0.204 1.716 0.883
C 0.566 2.040 -0.349
O 1.018 3.325 -0.604
C 1.460 3.543 -1.857
F 1.860 4.796 -1.934
F 0.508 3.341 -2.770
F 2.480 2.747 -2.178
C -0.357 -0.613 0.112
C 0.775 -1.350 -0.223
C 0.748 -2.213 -1.312
C -0.408 -2.341 -2.076
C -1.540 -1.605 -1.745
C -1.513 -0.746 -0.652
H -1.332 -2.534 3.686
H -1.792 -1.628 2.141
H 0.714 -1.282 3.917
H -1.342 0.484 1.654
H 0.284 2.447 1.677
H 0.524 1.374 -1.198
H 1.669 -1.248 0.376
H 1.629 -2.787 -1.564
H -0.427 -3.014 -2.921
H -2.442 -1.703 -2.332
H -2.396 -0.176 -0.390

Harmonic vibrations (cm^-1): 12, 38, 44, 52, 71, 80, 124, 156, 182, 232, 235, 260, 302, 349, 397, 409, 442, 484, 501, 549, 620, 623, 626, 634, 684, 707, 710, 721, 784, 807, 839, 857, 864, 915, 940, 948, 970, 989, 992, 1009, 1018, 1024, 1048, 1075, 1102, 1172, 1174, 1196, 1211, 1220, 1238, 1250, 1304, 1318, 1325, 1347, 1349, 1364, 1372, 1392, 1447, 1489, 1533, 1636, 1655, 1679, 1743, 3006, 3168, 3180, 3184, 3192, 3194, 3202, 3207, 3210, 3221, 3274
Zero-point energy: 550 kJ/mol
Entropy at 298.15 K (vibrations below 60 cm^-1 counted as 60): 533.4 J/(mol K)
Rotational constants (GHz): 0.704, 0.266, 0.218

### C=CO[C@@H](/C=C\OC(F)(F)F)c1ccccc1, C12H11F3O2

28
C=CO[C@@H](/C=C\OC(F)(F)F)c1ccccc1
C -3.055 -0.302 0.764
C -2.332 -1.030 1.616
O -0.979 -1.098 1.720
C -0.232 -0.227 0.879
C 1.153 -0.211 1.446
C 1.907 0.874 1.551
O 1.420 2.098 1.107
C 2.130 3.179 1.486
F 2.211 3.290 2.811
F 3.380 3.148 1.021
F 1.528 4.248 1.005
C -0.209 -0.689 -0.564
C 0.001 0.248 -1.573
C 0.075 -0.157 -2.901
C -0.065 -1.502 -3.227
C -0.279 -2.438 -2.220
C -0.347 -2.034 -0.891
H -2.625 0.322 -0.002
H -4.129 -0.358 0.834
H -2.791 -1.673 2.352
H -0.662 0.776 0.929
H 1.573 -1.156 1.757
H 2.915 0.881 1.933
H 0.109 1.295 -1.318
H 0.236 0.575 -3.679
H -0.014 -1.818 -4.259
H -0.395 -3.483 -2.470
H -0.524 -2.757 -0.108

Harmonic vibrations (cm^-1): 15, 22, 33, 57, 73, 80, 138, 163, 171, 201, 245, 263, 365, 398, 408, 426, 444, 498, 528, 565, 611, 622, 626, 631, 665, 709, 711, 735, 744, 773, 841, 853, 862, 911, 929, 934, 969, 987, 991, 1008, 1018, 1029, 1050, 1073, 1103, 1149, 1173, 1196, 1213, 1218, 1230, 1255, 1275, 1306, 1319, 1338, 1349, 1360, 1378, 1436, 1448, 1488, 1531, 1635, 1652, 1680, 1739, 3051, 3170, 3179, 3183, 3192, 3200, 3206, 3208, 3209, 3234, 3274
Zero-point energy: 550 kJ/mol
Entropy at 298.15 K (vibrations below 60 cm^-1 counted as 60): 530.7 J/(mol K)
Rotational constants (GHz): 0.707, 0.261, 0.221

### C=CO[C@@H](/C=C/OC)C(=O)OC, C8H12O4

24
C=CO[C@@H](/C=C/OC)C(=O)OC
C 3.185 0.383 -0.818
C 2.462 -0.490 -1.522
O 1.123 -0.701 -1.468
C 0.409 0.076 -0.525
C -1.047 -0.181 -0.724
C -1.882 0.824 -1.003
O -3.213 0.758 -1.188
C -3.784 -0.536 -1.083
C 0.786 -0.341 0.895
O 0.995 -1.469 1.247
O 0.789 0.723 1.711
C 1.038 0.408 3.087
H 4.248 0.418 -0.994
H 2.772 1.051 -0.078
H 2.911 -1.149 -2.250
H 0.634 1.137 -0.653
H -1.371 -1.206 -0.618
H -1.529 1.841 -1.106
H -4.848 -0.413 -1.246
H -3.606 -0.955 -0.092
H -3.366 -1.203 -1.838
H 0.983 1.351 3.617
H 0.287 -0.286 3.454
H 2.022 -0.041 3.195

Harmonic vibrations (cm^-1): 43, 59, 68, 88, 102, 151, 158, 184, 218, 249, 260, 288, 312, 355, 375, 388, 484, 605, 648, 710, 753, 783, 829, 841, 926, 971, 975, 988, 993, 1015, 1068, 1167, 1184, 1186, 1197, 1211, 1227, 1242, 1264, 1288, 1342, 1356, 1374, 1398, 1452, 1478, 1479, 1496, 1504, 1508, 1516, 1678, 1712, 1816, 3028, 3056, 3066, 3099, 3149, 3167, 3176, 3182, 3195, 3213, 3215, 3269
Zero-point energy: 513 kJ/mol
Entropy at 298.15 K (vibrations below 60 cm^-1 counted as 60): 484.2 J/(mol K)
Rotational constants (GHz): 1.215, 0.572, 0.450

### C=CO[C@@H](/C=C/OC)C(C)=O, C8H12O3

23
C=CO[C@@H](/C=C/OC)C(C)=O
C 0.860 2.684 0.701
C 1.099 1.709 1.577
O 0.472 0.511 1.698
C -0.589 0.232 0.789
C -0.080 -0.142 -0.569
C -0.660 0.341 -1.672
O -0.355 0.065 -2.953
C 0.712 -0.847 -3.148
C -1.381 -0.935 1.381
C -0.615 -1.984 2.135
O -2.574 -0.994 1.193
H 1.451 3.583 0.771
H 0.120 2.620 -0.079
H 1.865 1.799 2.333
H -1.274 1.080 0.730
H 0.742 -0.843 -0.602
H -1.483 1.041 -1.615
H 0.825 -0.958 -4.221
H 1.634 -0.458 -2.716
H 0.479 -1.813 -2.698
H -0.217 -1.552 3.052
H -1.272 -2.817 2.363
H 0.240 -2.321 1.549

Harmonic vibrations (cm^-1): 45, 52, 63, 87, 130, 139, 158, 213, 239, 273, 284, 330, 340, 410, 498, 534, 574, 621, 658, 708, 799, 838, 858, 949, 971, 978, 989, 1025, 1036, 1046, 1134, 1184, 1200, 1232, 1252, 1266, 1282, 1315, 1342, 1361, 1390, 1396, 1446, 1469, 1477, 1479, 1504, 1516, 1680, 1704, 1781, 3025, 3053, 3058, 3095, 3126, 3166, 3169, 3184, 3190, 3200, 3207, 3281
Zero-point energy: 497 kJ/mol
Entropy at 298.15 K (vibrations below 60 cm^-1 counted as 60): 468.6 J/(mol K)
Rotational constants (GHz): 1.176, 0.792, 0.565

### C=CO[C@@H](/C=C\OC)C(C)=O, C8H12O3

23
C=CO[C@@H](/C=C\OC)C(C)=O
C -2.160 -1.139 0.432
C -1.204 -2.065 0.369
O 0.108 -1.900 0.059
C 0.544 -0.575 -0.237
C 0.727 0.245 0.994
C 0.128 1.415 1.205
O -0.747 1.953 0.316
C -1.139 3.282 0.623
C 1.842 -0.712 -1.040
C 1.979 -1.930 -1.911
O 2.681 0.156 -0.992
H -1.992 -0.087 0.263
H -3.157 -1.466 0.676
H -1.404 -3.109 0.567
H -0.178 -0.095 -0.907
H 1.407 -0.123 1.748
H 0.300 1.992 2.107
H -1.855 3.578 -0.136
H -1.611 3.330 1.606
H -0.281 3.954 0.596
H 2.098 -2.813 -1.284
H 1.073 -2.082 -2.497
H 2.841 -1.809 -2.559

Harmonic vibrations (cm^-1): 24, 32, 60, 90, 119, 156, 164, 179, 207, 229, 298, 330, 365, 454, 479, 544, 582, 634, 688, 713, 746, 850, 861, 934, 950, 957, 992, 997, 1041, 1062, 1130, 1164, 1185, 1210, 1231, 1238, 1291, 1329, 1340, 1364, 1396, 1434, 1452, 1469, 1478, 1491, 1506, 1514, 1680, 1727, 1781, 3024, 3027, 3053, 3098, 3126, 3160, 3164, 3167, 3174, 3205, 3212, 3271
Zero-point energy: 495 kJ/mol
Entropy at 298.15 K (vibrations below 60 cm^-1 counted as 60): 469.9 J/(mol K)
Rotational constants (GHz): 1.360, 0.810, 0.567